Effects of one substituent (computed, gas phase, 298.15 K, ±0.5 kcal/mol)

Bond dissociation enthalpy

| substituent | molecule | product | bond dissociation enthalpy (kcal/mol) |
| --- | --- | --- | --- |
| carbamoyl | CC(=O)CNC(=O)OCC(N)=O | CC(=O)C[N]C(=O)OCC(N)=O + [H] | 108.3 |
| amino | CC(=O)CNC(=O)OCN | CC(=O)C[N]C(=O)OCN + [H] | 108.5 |
| dimethylamino | CC(=O)CNC(=O)OCN(C)C | CC(=O)C[N]C(=O)OCN(C)C + [H] | 108.7 |
| bromo | CC(=O)CNC(=O)OCBr | CC(=O)C[N]C(=O)OCBr + [H] | 108.9 |
| chloro | CC(=O)CNC(=O)OCCl | CC(=O)C[N]C(=O)OCCl + [H] | 109.0 |
| acetyl | CC(=O)CNC(=O)OCC(C)=O | CC(=O)C[N]C(=O)OCC(C)=O + [H] | 109.1 |
| methoxycarbonyl | COC(=O)COC(=O)NCC(C)=O | COC(=O)COC(=O)[N]CC(C)=O + [H] | 109.2 |
| tert-butyl | CC(=O)CNC(=O)OCC(C)(C)C | CC(=O)C[N]C(=O)OCC(C)(C)C + [H] | 109.3 |
| methylthio | CSCOC(=O)NCC(C)=O | CSCOC(=O)[N]CC(C)=O + [H] | 109.3 |
| benzyl | CC(=O)CNC(=O)OCCc1ccccc1 | CC(=O)C[N]C(=O)OCCc1ccccc1 + [H] | 109.4 |
| methyl | CCOC(=O)NCC(C)=O | CCOC(=O)[N]CC(C)=O + [H] | 109.6 |
| formyl | CC(=O)CNC(=O)OCC=O | CC(=O)C[N]C(=O)OCC=O + [H] | 109.6 |
| methoxy | COCOC(=O)NCC(C)=O | COCOC(=O)[N]CC(C)=O + [H] | 109.6 |
| acetoxy | CC(=O)CNC(=O)OCOC(C)=O | CC(=O)C[N]C(=O)OCOC(C)=O + [H] | 109.8 |
| vinyl | C=CCOC(=O)NCC(C)=O | C=CCOC(=O)[N]CC(C)=O + [H] | 109.9 |
| mercapto | CC(=O)CNC(=O)OCS | CC(=O)C[N]C(=O)OCS + [H] | 110.1 |
| trifluoromethyl | CC(=O)CNC(=O)OCC(F)(F)F | CC(=O)C[N]C(=O)OCC(F)(F)F + [H] | 111.0 |
| cyano | CC(=O)CNC(=O)OCC#N | CC(=O)C[N]C(=O)OCC#N + [H] | 111.1 |
| hydroxymethyl | CC(=O)CNC(=O)OCCO | CC(=O)C[N]C(=O)OCCO + [H] | 112.5 |
| acetamido | CC(=O)CNC(=O)OCNC(C)=O | CC(=O)C[N]C(=O)OCNC(C)=O + [H] | 112.8 |

Hydrogenation of the C=C bond with [H][H]

| substituent | molecule | product | reaction enthalpy (kcal/mol) |
| --- | --- | --- | --- |
| methylsulfonyl | C=COCS(C)(=O)=O | CCOCS(C)(=O)=O | -29.9 |
| fluoro | C=COCF | CCOCF | -29.3 |
| phenoxy | C=COCOc1ccccc1 | CCOCOc1ccccc1 | -28.9 |
| cyano | C=COCC#N | CCOCC#N | -28.9 |
| mercapto | C=COCS | CCOCS | -28.7 |
| methylthio | C=COCSC | CCOCSC | -28.7 |
| methoxycarbonyl | C=COCC(=O)OC | CCOCC(=O)OC | -28.0 |
| 2-furyl | C=COCc1ccco1 | CCOCc1ccco1 | -27.8 |
| 4-nitrophenyl | C=COCc1ccc([N+](=O)[O-])cc1 | CCOCc1ccc([N+](=O)[O-])cc1 | -27.7 |
| carbamoyl | C=COCC(N)=O | CCOCC(N)=O | -27.6 |
| 2-hydroxyethyl | C=COCCCO | CCOCCCO | -27.6 |
| oxiranyl | C=COCC1CO1 | CCOCC1CO1 | -27.3 |
| 4-methoxyphenyl | C=COCc1ccc(OC)cc1 | CCOCc1ccc(OC)cc1 | -27.2 |
| propargyl | C#CCCOC=C | C#CCCOCC | -26.9 |
| aminomethyl | C=COCCN | CCOCCN | -26.8 |
| methoxymethyl | C=COCCOC | CCOCCOC | -26.7 |
| cyclobutyl | C=COCC1CCC1 | CCOCC1CCC1 | -26.6 |
| isopropyl | C=COCC(C)C | CCOCC(C)C | -26.5 |
| dimethylamino | C=COCN(C)C | CCOCN(C)C | -26.5 |
| H | C=COC | CCOC | -26.5 |

Oxime formation with NO

| substituent | molecule | product | reaction enthalpy (kcal/mol) |
| --- | --- | --- | --- |
| nitro | O=CCC[N+](=O)[O-] | O=[N+]([O-])CCC=NO + O | -12.9 |
| isopropyl | CC(C)CCC=O | CC(C)CCC=NO + O | -12.9 |
| isopropenyl | C=C(C)CCC=O | C=C(C)CCC=NO + O | -12.7 |
| methylthio | CSCCC=O | CSCCC=NO + O | -12.6 |
| methyl | CCCC=O | CCCC=NO + O | -12.6 |
| 4-aminophenyl | Nc1ccc(CCC=O)cc1 | Nc1ccc(CCC=NO)cc1 + O | -12.6 |
| ethynyl | C#CCCC=O | C#CCCC=NO + O | -12.6 |
| 4-methylphenyl | Cc1ccc(CCC=O)cc1 | Cc1ccc(CCC=NO)cc1 + O | -12.5 |
| trimethylsilyl | C[Si](C)(C)CCC=O | C[Si](C)(C)CCC=NO + O | -12.5 |
| 2-thienyl | O=CCCc1cccs1 | ON=CCCc1cccs1 + O | -12.4 |
| 4-methoxyphenyl | COc1ccc(CCC=O)cc1 | COc1ccc(CCC=NO)cc1 + O | -12.4 |
| 4-nitrophenyl | O=CCCc1ccc([N+](=O)[O-])cc1 | O=[N+]([O-])c1ccc(CCC=NO)cc1 + O | -12.3 |
| mercapto | O=CCCS | ON=CCCS + O | -12.3 |
| H | CCC=O | CCC=NO + O | -12.2 |
| 2-furyl | O=CCCc1ccco1 | ON=CCCc1ccco1 + O | -12.2 |
| dimethylphosphino | CP(C)CCC=O | CP(C)CCC=NO + O | -12.1 |
| chloromethyl | O=CCCCCl | ON=CCCCCl + O | -12.1 |
| carboxy | O=CCCC(=O)O | O=C(O)CCC=NO + O | -12.0 |
| methoxycarbonyl | COC(=O)CCC=O | COC(=O)CCC=NO + O | -11.9 |
| dihydroxyboryl | O=CCCB(O)O | ON=CCCB(O)O + O | -9.3 |